Enthalpies of isomers (calculated, isolated molecules, 298.15 K)

C8H10F2N2 (±0.9 kJ/mol)

isomer,relative enthalpy (kJ/mol)
C=C[C@H](N/C=C\CC#N)C(F)F,0.0
C=C[C@H](N/C=C/CC#N)C(F)F,3.2

C12H10N2O4 (±1.2 kJ/mol)

isomer,relative enthalpy (kJ/mol)
N#CCCOC(=O)/C=C/c1ccc([N+](=O)[O-])cc1,0.0
N#CCCOC(=O)/C=C\c1ccc([N+](=O)[O-])cc1,18.0

C7H12N2OS (±0.9 kJ/mol)

isomer,relative enthalpy (kJ/mol)
C=C[C@H](N/C=C\S)NC(C)=O,0.0
C=C[C@H](N/C=C/S)NC(C)=O,10.4

C11H22N4O3Si (±1.2 kJ/mol)

isomer,relative enthalpy (kJ/mol)
C[Si@](CCCO)(CNO)[C@H]1CCc2nnoc2NC1,0.0
C[Si@](CCCO)(CNO)[C@@H]1CCc2nnoc2NC1,2.5

C12H14BN3O5 (±4 kJ/mol)

isomer,relative enthalpy (kJ/mol)
CC(C)(C)c1cncc(OC(=O)c2ncon2)c1B(O)O,0.0
CCOC#CN(C=O)c1ccc(NC(=O)CB(O)O)cn1,63.4
O=C(OB(O)C1CCCCC1)Oc1onc2ccnnc12,159.1

C11H19BN4O3S (±1.3 kJ/mol)

isomer,relative enthalpy (kJ/mol)
N#C[C@H]1C[C@H](N)[C@]23NCNC[C@@]2(B(O)O)SCO[C@@H]3C1,0.0
N#C[C@H]1C[C@H](N)[C@@]23NCNC[C@]2(B(O)O)SCO[C@H]3C1,26.8
N#C[C@H]1C[C@H](N)[C@@]23NCNC[C@@]2(B(O)O)SCO[C@H]3C1,55.7
N#C[C@H]1C[C@H](N)[C@@]23NCNC[C@@]2(B(O)O)SCO[C@@H]3C1,118.1

C3H6O2Si (±1.2 kJ/mol)

isomer,relative enthalpy (kJ/mol)
O=C(O)/C=C\[SiH3],0.0
O=C1OC[C@H]1[SiH3],43.3
O=CCC(=O)[SiH3],84.6
O=C=C(O)C[SiH3],147.5
O=C[C@H]1O[C@@H]1[SiH3],168.0
O=C([SiH3])[C@H]1CO1,174.8

C10H12O3 (±1 kJ/mol)

isomer,relative enthalpy (kJ/mol)
C=C[C@H](OC/C=C\O)c1ccco1,0.0
C=C[C@H](OC/C=C/O)c1ccco1,12.8